## Bonds broken and formed, calculated (gas phase, 298.15 K, bond dissociation enthalpies in kcal/mol, from a machine-learned potential, ±0.5 kcal/mol)

C=CC=COP(=O)(O)O + OO -> O + C=CC=C(O)OP(=O)(O)O: ΔH -72.5 kcal/mol
  broken: H-C in C=CC=COP(=O)(O)O 112.7, O-O in OO 50.1
  formed: H-O in O 118.6, C-O in C=CC=C(O)OP(=O)(O)O 116.7